Reaction enthalpies from bond strengths, calculated (isolated molecules, 298.15 K, bond dissociation enthalpies in kcal/mol, from a machine-learned potential, ±0.6 kcal/mol)

NCC(O)C(=O)OCCc1ccccc1 + methane (C) → methylamine (CN) + CC(O)C(=O)OCCc1ccccc1; broken N-C in NCC(O)C(=O)OCCc1ccccc1 89.2, C-H in methane (C) 104.7; formed N-C in methylamine (CN) 84.2, C-H in CC(O)C(=O)OCCc1ccccc1 102.9; ΔH 193.9 - 187.1 = 6.8 kcal/mol

CC(C)(C)C(F)Cl + methane (C) → CC(Cl)C(C)(C)C + hydrogen fluoride (F); broken C-F in CC(C)(C)C(F)Cl 112.4, C-H in methane (C) 104.7; formed C-C in CC(Cl)C(C)(C)C 87.5, F-H in hydrogen fluoride (F) 136.3; ΔH 217.1 - 223.8 = -6.7 kcal/mol

CS(=O)(=O)C1CCCCC1Cl + chloromethane (CCl) → methane (C) + CS(=O)(=O)C1CCC(Cl)CC1Cl; broken H-C in CS(=O)(=O)C1CCCCC1Cl 99.6, C-Cl in chloromethane (CCl) 83.6; formed H-C in methane (C) 104.7, C-Cl in CS(=O)(=O)C1CCC(Cl)CC1Cl 84.7; ΔH 183.2 - 189.4 = -6.2 kcal/mol

C=CN1CCC(OC(C)=O)CC1 + chloromethane (CCl) → methane (C) + C=CN1CCC(OC(=O)CCl)CC1; broken H-C in C=CN1CCC(OC(C)=O)CC1 98.5, C-Cl in chloromethane (CCl) 83.6; formed H-C in methane (C) 104.7, C-Cl in C=CN1CCC(OC(=O)CCl)CC1 76.2; ΔH 182.1 - 180.9 = 1.2 kcal/mol